## Geometry, computed (gas phase, Å, at the energy minimum)

35
C12H12N8O2S
H -0.313 1.741 0.701
N 1.293 0.921 1.749
H 4.492 1.513 3.991
N -2.558 1.743 -3.804
C -2.747 0.463 -3.564
H 3.538 1.966 2.530
H -4.491 2.924 -1.489
H -2.237 -0.239 -4.209
C 2.225 -0.171 1.650
C 0.438 -1.530 0.710
H 1.076 1.310 -0.280
C -1.325 -0.488 -0.515
N -4.205 0.895 -1.749
H -3.297 -3.132 -1.576
H 2.087 -2.295 1.585
H 2.903 0.032 0.817
N -0.020 -2.757 0.458
H -1.827 0.404 -0.861
O 6.452 1.047 2.727
C 0.452 0.981 0.553
C -3.979 2.176 -2.078
C -3.562 0.018 -2.501
C -1.123 -2.852 -0.277
N -3.191 2.643 -3.034
N 1.549 -1.445 1.510
C -1.830 -1.768 -0.799
H 0.717 0.773 2.571
N 5.372 1.016 2.166
S 3.208 -0.305 3.171
C -0.178 -0.353 0.231
H -1.474 -3.860 -0.468
C -3.019 -2.080 -1.592
C 4.148 1.205 3.011
O 5.194 0.838 0.969
N -3.768 -1.334 -2.306
SMILES: O=[N+]([O-])CS[C@@H]1NCc2cc(/C=N\c3cnncn3)cnc2N1

29
C13H11N3O2
C 1.988 0.985 4.771
C 0.590 1.226 2.838
H -1.885 -0.151 -4.913
H 1.484 2.319 6.385
H -0.543 -1.276 -5.288
C 0.268 -1.595 -2.694
H -0.908 2.745 3.079
H 2.221 -0.183 2.992
C 0.724 -1.357 -1.409
N -2.268 -2.166 -4.552
C -0.751 -0.794 -3.200
H 0.686 -2.392 -3.293
C 1.247 1.995 5.380
C -1.260 0.208 -2.376
H -2.056 0.849 -2.738
O -1.774 -3.281 -4.496
C 1.656 0.596 3.486
H 1.516 -1.957 -0.983
N -0.830 0.450 -1.143
H 2.808 0.521 5.300
C -0.078 2.230 3.548
N 0.227 2.616 4.786
H 1.438 -0.705 1.045
H -0.662 1.514 1.086
C -1.312 -1.005 -4.570
C 0.154 -0.324 -0.657
O -3.461 -1.915 -4.568
C 0.144 0.908 1.485
C 0.638 -0.061 0.699
SMILES: O=[N+]([O-])Cc1ccc(/C=C/c2cccnc2)nc1

16
C6H5FN2O2
C -1.040 1.242 0.694
O -0.971 0.280 2.807
H 0.285 -2.993 -0.802
C 0.371 -1.918 -0.826
C 1.295 -1.302 -1.665
H 0.894 1.838 -1.114
C -0.236 0.294 -0.139
H -0.919 2.269 0.367
N -0.553 1.195 2.115
O 0.246 2.046 2.464
H -1.143 -1.502 0.634
C -0.411 -1.090 -0.047
C 0.725 0.774 -1.015
F 2.057 -2.080 -2.428
N 1.488 -0.016 -1.782
H -2.088 0.963 0.736
SMILES: O=[N+]([O-])Cc1ccc(F)nc1